## Heats of reaction (calculated, isolated molecules, 298.15 K, ±0.7 kcal/mol)

reaction: type, heat of reaction (kcal/mol), ΔG (kcal/mol)
- C=C(C)CC(N)CC#N + Cl = CC(CCl)CC(N)CC#N: addition of hydrogen chloride to the C=C bond, -11.8, -0.7
- O=S(=O)(NCBr)c1cccc(C2CC2)c1 + ClCl = O=S(=O)(NCBr)c1cccc(C2CC2Cl)c1 + Cl: chlorination of a saturated carbon, -26.0, -25.2
- COC(=O)c1cc(CN)no1 + ClCl = COC(=O)c1cc(C(N)Cl)no1 + Cl: chlorination of a saturated carbon, -32.1, -31.1